Bonds broken and formed (computed, gas phase, 298.15 K, bond dissociation enthalpies in kcal/mol, ±0.5 kcal/mol)

NC(CO)CC=O + C -> CN + O=CCCCO; broken N-C in NC(CO)CC=O 87.5, C-H in C 104.7; formed N-C in CN 84.2, C-H in O=CCCCO 98.6; ΔH 192.2 - 182.8 = 9.4 kcal/mol

CCC(Cl)CC + ClCl -> CCC(Cl)C(C)Cl + Cl; broken C-H in CCC(Cl)CC 97.8, Cl-Cl in ClCl 57.8; formed C-Cl in CCC(Cl)C(C)Cl 82.8, H-Cl in Cl 103.0; ΔH 155.6 - 185.8 = -30.2 kcal/mol